Calculated reaction enthalpies from bond strengths (isolated molecules, 298.15 K, bond dissociation enthalpies in kJ/mol, ±2 kJ/mol)

CSC1CC(F)C(=O)O1 + ammonia (N) -> methylamine (CN) + O=C1OC(S)CC1F
Broken: C-S in CSC1CC(F)C(=O)O1 319.7, N-H in ammonia (N) 448.6
Formed: C-N in methylamine (CN) 352.4, S-H in O=C1OC(S)CC1F 369.5
ΔH = 768.3 - 721.9 = 46.4 kJ/mol

CSC1CC(F)OC1=O + chlorine (ClCl) -> hydrogen chloride (Cl) + CSC1(Cl)CC(F)OC1=O
Broken: H-C in CSC1CC(F)OC1=O 350.6, Cl-Cl in chlorine (ClCl) 242.0
Formed: H-Cl in hydrogen chloride (Cl) 431.1, C-Cl in CSC1(Cl)CC(F)OC1=O 270.9
ΔH = 592.6 - 702.0 = -109.4 kJ/mol

CSC1CC(N)OC1=O + hydrogen bromide (Br) -> bromomethane (CBr) + NC1CC(S)C(=O)O1
Broken: C-S in CSC1CC(N)OC1=O 319.8, Br-H in hydrogen bromide (Br) 364.7
Formed: C-Br in bromomethane (CBr) 293.5, S-H in NC1CC(S)C(=O)O1 369.8
ΔH = 684.5 - 663.3 = 21.2 kJ/mol

CSC1CC(OC(C)=O)OC1=O + hydrogen bromide (Br) -> CSC1CC(Br)OC1=O + acetic acid (CC(=O)O)
Broken: C-O in CSC1CC(OC(C)=O)OC1=O 379.9, Br-H in hydrogen bromide (Br) 364.7
Formed: C-Br in CSC1CC(Br)OC1=O 284.9, O-H in acetic acid (CC(=O)O) 457.3
ΔH = 744.6 - 742.2 = 2.4 kJ/mol

CSC1CC(c2ccccc2)C(=O)O1 + hydrogen chloride (Cl) -> chloromethane (CCl) + O=C1OC(S)CC1c1ccccc1
Broken: C-S in CSC1CC(c2ccccc2)C(=O)O1 319.1, Cl-H in hydrogen chloride (Cl) 431.1
Formed: C-Cl in chloromethane (CCl) 349.7, S-H in O=C1OC(S)CC1c1ccccc1 370.1
ΔH = 750.2 - 719.8 = 30.4 kJ/mol